**Proton affinities (calculated, gas phase, 298.15 K, ±0.5 kcal/mol)**

O=C(CB(O)O)CC(O)c1ccncc1:

ion formed: atom | proton affinity (kcal/mol)
O=C(CB(O)O)CC(O)c1cc[nH+]cc1: N | 229.0
OB(O)CC(=[OH+])CC(O)c1ccncc1: O | 209.9
O=C(CB(O)O)CC([OH2+])c1ccncc1: O | 198.7
O=C(CB(O)[OH2+])CC(O)c1ccncc1: O | 182.2

O=Cc1ccc(O)cc1:

Oc1ccc(C=[OH+])cc1: O | 206.6
O=Cc1ccc([OH2+])cc1: O | 170.6

CCC(=O)C(=O)F:

CCC(=[OH+])C(=O)F: O | 176.1
CCC(=O)C(=[OH+])F: O | 169.6